**Proton affinities, computed (gas phase, 298.15 K, from a machine-learned potential, ±1.8 kJ/mol)**

C#CCC(=O)C=O:

{"ion_formed": "C#CCC(=[OH+])C=O", "atom": "O", "proton_affinity_kj_per_mol": 765}
{"ion_formed": "C#CCC(=O)C=[OH+]", "atom": "O", "proton_affinity_kj_per_mol": 745}

NC=C(O)C1CC1:

{"ion_formed": "[NH3+]C=C(O)C1CC1", "atom": "N", "proton_affinity_kj_per_mol": 917}